# Geometry and vibrations, calculated (isolated molecules, Å, at the energy minimum)

## CN(C)/C=C/C=C\C=C/c1ccc(N)cc1, C14H18N2

34
C14H18N2
C 1.576 -3.383 3.530
N 2.693 -2.490 3.330
C 3.992 -3.132 3.368
C 2.538 -1.486 2.401
C 1.397 -1.132 1.767
C 1.361 0.008 0.883
C 0.284 0.482 0.215
C -1.063 -0.035 0.338
C -2.135 0.316 -0.402
C -2.174 1.213 -1.562
C -3.301 2.017 -1.770
C -3.390 2.881 -2.850
C -2.351 2.959 -3.780
N -2.462 3.782 -4.904
C -1.236 2.139 -3.603
C -1.152 1.282 -2.515
H 1.342 -3.962 2.627
H 0.693 -2.814 3.813
H 1.814 -4.073 4.337
H 4.118 -3.862 2.560
H 4.771 -2.378 3.276
H 4.117 -3.643 4.321
H 3.444 -0.921 2.213
H 0.493 -1.704 1.919
H 2.305 0.525 0.741
H 0.428 1.339 -0.430
H -1.243 -0.739 1.143
H -3.096 -0.089 -0.103
H -4.118 1.971 -1.062
H -4.272 3.494 -2.981
H -3.065 4.577 -4.772
H -1.578 4.061 -5.296
H -0.437 2.162 -4.333
H -0.291 0.636 -2.419

Vibrational wavenumbers, cm⁻¹: 20, 33, 46, 70, 87, 134, 149, 186, 203, 218, 230, 251, 274, 289, 326, 357, 379, 406, 418, 428, 457, 500, 544, 566, 609, 635, 650, 710, 740, 769, 783, 806, 831, 836, 851, 857, 884, 946, 959, 977, 981, 1004, 1024, 1033, 1086, 1093, 1118, 1128, 1145, 1151, 1172, 1198, 1215, 1233, 1257, 1281, 1306, 1329, 1336, 1353, 1356, 1388, 1404, 1448, 1459, 1470, 1487, 1493, 1498, 1516, 1528, 1555, 1613, 1627, 1655, 1665, 1673, 1685, 2978, 2984, 3086, 3088, 3132, 3135, 3141, 3143, 3157, 3166, 3167, 3170, 3182, 3183, 3199, 3202, 3565, 3667
Zero-point energy: 764.0 kJ/mol
Entropy at 298.15 K (vibrations below 60 cm^-1 counted as 60): 538.7 J/(mol K)
Rotational constants (GHz): 2.007, 0.140, 0.133

## CN(C)/C=C/C=C\C=C\c1ccc(N)cc1, C14H18N2

34
C14H18N2
C 3.862 0.606 -1.938
N 4.404 1.460 -0.907
C 5.826 1.298 -0.679
C 3.632 1.657 0.218
C 2.353 1.267 0.410
C 1.638 1.632 1.611
C 0.367 1.295 1.931
C -0.528 0.498 1.127
C -1.788 0.206 1.508
C -2.764 -0.597 0.778
C -2.481 -1.257 -0.425
C -3.442 -2.008 -1.079
C -4.733 -2.130 -0.556
N -5.682 -2.938 -1.188
C -5.028 -1.484 0.643
C -4.057 -0.734 1.292
H 4.537 0.611 -2.790
H 3.733 -0.428 -1.594
H 2.894 0.986 -2.261
H 6.366 1.477 -1.607
H 6.076 0.294 -0.317
H 6.158 2.024 0.060
H 4.134 2.223 0.995
H 1.846 0.681 -0.343
H 2.189 2.236 2.323
H -0.027 1.645 2.879
H -0.158 0.122 0.181
H -2.133 0.604 2.457
H -1.493 -1.190 -0.858
H -3.193 -2.514 -2.004
H -6.636 -2.692 -0.980
H -5.542 -3.040 -2.179
H -6.018 -1.574 1.071
H -4.308 -0.238 2.221

Vibrational wavenumbers, cm⁻¹: 17, 33, 40, 64, 107, 129, 146, 184, 197, 205, 230, 240, 274, 275, 326, 346, 368, 381, 409, 414, 461, 491, 536, 546, 572, 630, 650, 674, 729, 776, 809, 823, 832, 836, 866, 872, 886, 937, 950, 968, 974, 1000, 1030, 1054, 1086, 1091, 1117, 1128, 1145, 1170, 1176, 1197, 1227, 1241, 1268, 1291, 1309, 1320, 1342, 1348, 1353, 1359, 1388, 1447, 1454, 1470, 1478, 1492, 1498, 1515, 1528, 1555, 1620, 1633, 1654, 1666, 1675, 1686, 2974, 2983, 3086, 3087, 3132, 3133, 3134, 3141, 3157, 3161, 3166, 3166, 3169, 3183, 3192, 3198, 3565, 3668
Zero-point energy: 762.7 kJ/mol
Entropy at 298.15 K (vibrations below 60 cm^-1 counted as 60): 543.0 J/(mol K)
Rotational constants (GHz): 1.243, 0.150, 0.134

## CC[C@@H]1[C@@H](NC(=O)c2cnn[nH]2)CNC[C@@H]1OC(F)(F)F, C11H16F3N5O2

37
C11H16F3N5O2
C -1.424 1.824 -2.613
C -0.171 1.953 -1.755
C 0.054 0.740 -0.850
C -1.051 0.577 0.211
N -0.974 -0.723 0.855
C -1.490 -1.828 0.284
O -2.094 -1.826 -0.781
C -1.296 -3.087 1.029
C -0.700 -3.480 2.204
N -0.856 -4.823 2.342
N -1.518 -5.277 1.311
N -1.782 -4.238 0.522
C -0.929 1.636 1.298
N 0.379 1.485 1.926
C 1.451 1.799 0.986
C 1.400 0.767 -0.129
O 2.434 1.065 -1.093
C 3.501 0.262 -1.057
F 3.195 -1.012 -1.332
F 4.372 0.683 -1.954
F 4.102 0.253 0.142
H -2.338 1.857 -2.021
H -1.421 0.881 -3.160
H -1.475 2.635 -3.338
H -0.219 2.873 -1.168
H 0.698 2.052 -2.404
H 0.030 -0.152 -1.482
H -2.022 0.638 -0.274
H -0.425 -0.786 1.697
H -0.181 -2.901 2.946
H -2.287 -4.344 -0.342
H -1.704 1.480 2.047
H -1.075 2.629 0.856
H 0.450 2.071 2.745
H 1.361 2.803 0.553
H 2.410 1.732 1.496
H 1.592 -0.216 0.301

Vibrational wavenumbers, cm⁻¹: 18, 27, 31, 35, 59, 62, 76, 87, 122, 166, 188, 194, 228, 239, 253, 273, 281, 323, 349, 378, 438, 454, 474, 497, 510, 533, 545, 592, 628, 635, 642, 670, 694, 703, 739, 763, 784, 811, 851, 855, 864, 904, 917, 944, 962, 994, 1005, 1036, 1059, 1070, 1074, 1090, 1104, 1111, 1120, 1142, 1154, 1179, 1183, 1186, 1204, 1220, 1241, 1269, 1276, 1302, 1305, 1317, 1328, 1333, 1357, 1363, 1367, 1386, 1392, 1409, 1424, 1427, 1442, 1461, 1485, 1497, 1506, 1513, 1517, 1523, 1542, 1610, 1723, 2989, 2996, 3042, 3043, 3054, 3084, 3096, 3097, 3112, 3114, 3120, 3123, 3269, 3555, 3610, 3642
Zero-point energy: 771.5 kJ/mol
Entropy at 298.15 K (vibrations below 60 cm^-1 counted as 60): 606.3 J/(mol K)
Rotational constants (GHz): 0.393, 0.188, 0.160

## CC[C@H]1[C@@H](NC(=O)c2cnn[nH]2)CNC[C@H]1OC(F)(F)F, C11H16F3N5O2

37
C11H16F3N5O2
C 1.862 0.796 2.458
C 1.984 0.092 1.114
C 0.961 -1.024 0.921
C -0.494 -0.574 1.096
N -0.798 0.542 0.214
C -1.748 1.445 0.532
O -2.403 1.416 1.565
C -1.968 2.516 -0.461
C -1.431 2.896 -1.669
N -2.087 4.003 -2.106
N -3.001 4.324 -1.228
N -2.930 3.433 -0.241
C -1.450 -1.747 0.853
N -1.252 -2.416 -0.423
C 0.118 -2.865 -0.592
C 1.156 -1.768 -0.397
O 1.004 -0.800 -1.484
C 1.928 -0.851 -2.449
F 3.156 -0.574 -1.999
F 1.998 -2.053 -3.031
F 1.613 0.044 -3.371
H 1.912 0.084 3.283
H 2.670 1.513 2.587
H 0.923 1.341 2.541
H 1.888 0.823 0.310
H 2.982 -0.342 1.014
H 1.129 -1.777 1.699
H -0.645 -0.215 2.114
H -0.330 0.605 -0.673
H -0.632 2.460 -2.242
H -3.540 3.479 0.558
H -2.477 -1.393 0.919
H -1.301 -2.485 1.646
H -1.514 -1.803 -1.185
H 0.317 -3.645 0.148
H 0.233 -3.309 -1.579
H 2.166 -2.175 -0.444

Vibrational wavenumbers, cm⁻¹: 23, 32, 37, 41, 58, 69, 88, 92, 137, 159, 184, 193, 201, 237, 254, 264, 269, 332, 367, 400, 436, 441, 457, 491, 508, 510, 576, 614, 629, 639, 659, 671, 689, 734, 740, 755, 782, 811, 832, 858, 870, 880, 917, 940, 946, 972, 994, 1016, 1036, 1045, 1070, 1076, 1091, 1101, 1136, 1142, 1146, 1178, 1192, 1196, 1205, 1243, 1260, 1265, 1284, 1294, 1304, 1315, 1331, 1342, 1356, 1364, 1369, 1387, 1399, 1410, 1413, 1424, 1425, 1461, 1478, 1490, 1497, 1500, 1509, 1518, 1554, 1611, 1725, 3017, 3031, 3034, 3037, 3040, 3079, 3084, 3090, 3112, 3114, 3115, 3123, 3264, 3525, 3631, 3640
Zero-point energy: 770.9 kJ/mol
Entropy at 298.15 K (vibrations below 60 cm^-1 counted as 60): 603.2 J/(mol K)
Rotational constants (GHz): 0.404, 0.212, 0.178

## S=C(NCl)NC1CCC1, C5H9ClN2S

18
C5H9ClN2S
S -1.129 0.629 -2.687
C -0.576 -0.716 -1.893
N -0.350 -1.859 -2.653
Cl -0.388 -3.399 -1.871
N -0.253 -0.788 -0.603
C -0.297 0.347 0.286
C -0.157 0.056 1.786
C 0.630 1.382 1.901
C 0.921 1.287 0.386
H -0.938 -1.874 -3.475
H 0.106 -1.660 -0.249
H -1.198 0.916 0.064
H -1.067 -0.073 2.367
H 0.504 -0.796 1.954
H 1.479 1.404 2.578
H -0.031 2.216 2.128
H 1.842 0.736 0.196
H 0.903 2.192 -0.215

Vibrational wavenumbers, cm⁻¹: 32, 72, 100, 134, 190, 210, 318, 388, 442, 457, 502, 569, 635, 658, 765, 798, 817, 871, 923, 932, 958, 1003, 1066, 1127, 1192, 1200, 1215, 1255, 1258, 1260, 1277, 1294, 1328, 1392, 1465, 1483, 1493, 1519, 1572, 3052, 3070, 3081, 3096, 3129, 3139, 3150, 3575, 3593
Zero-point energy: 377.1 kJ/mol
Entropy at 298.15 K (vibrations below 60 cm^-1 counted as 60): 412.7 J/(mol K)
Rotational constants (GHz): 1.678, 0.696, 0.521